Calculated electron affinities of radicals (isolated molecules, 298.15 K, ±0.5 kcal/mol):

radical,anion,electron affinity (kcal/mol)
O=C[CH]NCC1CC1,O=C[CH-]NCC1CC1,26.6
O=C(O)[CH]NCCc1ccccc1,O=C(O)[CH-]NCCc1ccccc1,28.1
O=C[CH]NCCc1ccccc1,O=C[CH-]NCCc1ccccc1,29.0
O=CC[N]CC1CC1,O=CC[N-]CC1CC1,32.7
O=C(O)[CH]NCS,O=C(O)[CH-]NCS,34.4
O=C[CH]NCC(F)(F)F,O=C[CH-]NCC(F)(F)F,35.2
O=CC[N]CCc1ccccc1,O=CC[N-]CCc1ccccc1,35.8
O=CC[N]CC(F)(F)F,O=CC[N-]CC(F)(F)F,44.9
O=C(O)CNC[S],O=C(O)CNC[S-],60.9